Geometry (computed, gas phase, Å, at the energy minimum)

CC(C)(C)CO[C@@]1(S(N)(=O)=O)CCCO1, C9H19NO4S

34
CC(C)(C)CO[C@@]1(S(N)(=O)=O)CCCO1
H 2.6315 2.0796 -1.3959
H -0.6112 0.6879 -2.6634
S -2.7023 -0.9862 0.6695
C 1.4491 -1.0514 -2.2738
H 1.2189 -0.0401 2.7897
H 0.2226 2.1827 -2.2195
H 2.1714 -1.6210 -1.6863
C -1.0056 -0.3938 0.9875
H 0.5051 -1.8985 1.3846
C -0.8035 0.6463 3.0428
C 1.3287 0.3758 -1.7470
H 1.7891 -1.0454 -3.3097
H 0.7487 1.2602 -3.6311
O -0.4699 -0.2124 -0.2744
H -1.7052 0.3412 3.5750
H 1.5200 -0.2445 0.3048
H 3.1079 1.0661 -2.7591
H -2.9376 0.2829 -1.1217
C -0.2695 -1.3636 1.9272
H 3.4029 0.5138 -1.1107
N -3.3923 0.1907 -0.2232
H -0.9742 -2.0941 2.3205
C 2.6984 1.0497 -1.7492
H -3.4214 1.0655 0.2836
O -3.3537 -0.9905 1.9401
H 0.4901 -1.5653 -2.2281
C 0.8379 0.3560 -0.3068
H -0.4522 1.6012 3.4241
O -1.1162 0.8362 1.6557
O -2.6315 -2.1576 -0.1372
H 0.8020 1.3687 0.1018
H 0.3174 -0.9608 4.0023
C 0.3610 1.1753 -2.6155
C 0.2436 -0.4545 3.0433

Rotational constants (GHz): 0.833, 0.390, 0.324

CC(C)(C)CO[C@@H]1C[C@@H]2[C@@H](Br)COC[C@@]21OC[C@@H]1CNC[C@H]1F, C17H29BrFNO3

52
CC(C)(C)CO[C@@H]1C[C@@H]2[C@@H](Br)COC[C@@]21OC[C@@H]1CNC[C@H]1F
H -2.4532 1.4547 -0.5090
C -1.5910 1.4317 -1.1730
H -2.1999 2.5991 -2.8797
H 1.7843 1.4224 -0.3744
C 1.2889 -3.4520 -1.4940
H 0.1907 -4.9103 -2.6746
H -1.3077 -0.8581 0.0673
C 0.8268 -4.8762 -1.7885
H 0.1315 2.2555 -3.3140
C -0.3267 1.0036 -0.3628
H 1.6869 -5.5213 -1.9682
C -0.2410 2.5306 2.9816
H -2.3780 0.5319 4.6270
F -2.1408 3.0267 4.3332
C 2.0572 -2.9001 -2.6920
O -0.3286 1.1995 1.0259
C 0.0055 2.5053 1.4879
H -2.4587 -0.4327 -2.1150
C -0.1092 2.9642 -2.5088
H -0.0316 3.9741 -2.9013
O 0.4299 -1.2715 -0.9619
H 1.1583 0.8554 -1.9229
H -0.3959 1.3314 5.5175
H 1.4311 -2.8948 -3.5863
H 2.3928 -1.8820 -2.5021
C 2.1782 -3.4422 -0.2537
C -1.5493 0.7675 3.9637
C 0.6232 1.5111 3.7701
C -1.5164 0.0650 -1.9040
H -0.9149 0.1167 -2.8118
N -0.2716 0.7805 4.6767
H -0.5178 -3.0112 -0.3959
C 0.0491 -2.6059 -1.2442
H 3.0639 -4.0566 -0.4195
H -0.6007 -2.6281 -2.1289
H -2.3737 2.2130 2.5102
C -0.6668 -0.4438 -0.7191
Br -2.2067 4.2330 -1.0469
O 0.8341 2.8424 -1.4709
H -1.5005 0.0267 3.1644
H 1.4268 1.9829 4.3307
C -1.6771 2.1474 3.3444
H 1.6449 -3.8434 0.6096
H 1.0537 2.7309 1.2716
H 0.2664 -5.2900 -0.9489
H 2.9321 -3.5183 -2.8968
C 0.9411 1.4885 -1.0577
H 2.4995 -2.4303 -0.0141
H 1.0636 0.7982 3.0728
H -0.6090 3.2524 0.9821
H -0.0697 3.5480 3.3340
C -1.5241 2.6787 -2.0303

Rotational constants (GHz): 0.232, 0.138, 0.097

CC(C)(C)CO[C@@H]1C[C@@H]2[C@H](Br)COC[C@]21OC[C@H]1CNC[C@@H]1F, C17H29BrFNO3

52
CC(C)(C)CO[C@@H]1C[C@@H]2[C@H](Br)COC[C@]21OC[C@H]1CNC[C@@H]1F
H -3.0354 -1.5573 -1.3792
C 3.6663 0.7570 -1.8873
H 4.6501 1.0246 -2.2633
C -3.4291 -2.2941 -0.6804
H -4.5135 -2.1855 -0.6419
H 2.0954 3.8710 1.7302
H 0.0837 1.9977 -2.0551
H 0.6456 -2.4404 -1.0795
H -0.8794 -2.1943 1.6432
O -0.7576 -1.2411 -0.1832
H -2.9491 -3.0536 2.6590
C 2.5891 -0.9655 -0.5348
H 1.3735 1.6937 1.7710
H -1.4028 2.5252 1.8858
H 1.4327 -1.1916 -3.2404
C -1.3140 -2.2562 0.6380
C 1.6773 -1.4793 0.5930
H 1.4604 -0.7062 1.3268
H -4.4387 -3.1286 1.7172
C 0.5708 -1.5062 -0.5085
H -2.7407 -0.5496 2.2258
C -0.5752 2.0358 1.3694
H 0.4472 4.4391 2.0425
C 0.6686 3.6599 0.0697
H -0.7520 0.9628 1.3754
O 3.0595 -0.0397 -2.8988
H 1.9458 -2.4125 1.0808
H 1.0918 0.5476 -3.1884
H -1.3465 3.1000 -0.3942
F 0.2079 4.9142 -0.3286
H -2.8537 0.0628 0.5736
C 3.7890 -0.0467 -0.5743
H -3.2034 -3.2890 -1.0683
C 1.6532 -0.2617 -2.7182
H -4.2748 -0.6371 1.3547
H 3.0890 1.6638 -1.7061
H -1.0653 -3.2412 0.2212
H -0.9136 0.8162 -1.1748
C -2.8267 -2.1025 0.7088
C -0.0963 1.5320 -1.0803
C -3.3518 -3.1807 1.6531
N 0.6681 2.3552 2.0766
C 1.3596 -0.3838 -1.2338
C -0.4357 2.5999 -0.0609
C -3.1927 -0.7226 1.2476
H -3.0837 -4.1781 1.3008
H 2.8810 -1.8338 -1.1310
O 1.0847 0.8695 -0.6297
C 1.0425 3.6647 1.5535
H 1.5239 3.4293 -0.5661
H 4.7147 -0.6131 -0.5477
Br 3.9606 1.1698 0.9372

Rotational constants (GHz): 0.274, 0.154, 0.128

CC(C)(C)COc1cc2ccc(C(C)(C)C)cc2cc1NO, C19H27NO2

49
CC(C)(C)COc1cc2ccc(C(C)(C)C)cc2cc1NO
H 1.8600 2.9764 -0.8159
C 4.0677 4.4038 -0.2807
H 4.1624 4.5137 2.4624
C -1.7091 -2.9099 -1.1708
H -1.9994 -0.4818 2.1072
H -2.9844 -5.6782 -2.8303
N -0.4694 1.6139 2.8199
H -4.3652 -3.1943 -0.4828
H -4.2474 -2.9497 -2.2249
C -0.6924 -2.5437 -2.0827
H 4.8055 3.6146 -0.4322
C -1.2203 -0.2327 1.4020
H -0.2652 2.5836 2.6140
H -2.6594 -4.6846 0.7071
C 2.3161 2.7430 0.1520
H 4.5917 5.2878 0.0829
H 2.4809 5.9977 1.2784
C -1.8660 -2.1366 -0.0378
C -2.4137 -5.1243 -0.2589
H 1.5430 0.7322 -1.1564
H 2.9132 3.3049 2.7854
H -0.5383 -3.1221 -2.9810
H -1.3778 -5.4622 -0.2219
C -1.0512 -1.0155 0.2286
H 1.5046 5.3496 -0.0426
H 3.0465 1.9401 0.0083
C 1.9854 5.1011 0.9049
H -3.0548 -5.9948 -0.4089
H -2.4659 -4.1650 -3.5712
C 0.6006 1.2006 0.7019
H -1.2904 -5.2011 -2.7490
H -4.7337 -4.5248 -1.5816
C -2.3136 -4.8261 -2.7177
H 3.6251 4.6493 -1.2472
H -2.6325 -2.3831 0.6870
C 0.1162 -1.4548 -1.8524
H -1.5955 1.2428 4.2834
H 4.3929 2.8429 1.9407
C -0.4140 0.8429 1.6435
C -0.0388 -0.6647 -0.6957
C -4.0786 -3.6668 -1.4213
O 1.3103 2.3075 1.0540
C 3.0001 3.9758 0.7232
C 3.6541 3.6369 2.0600
H 0.8874 -1.1944 -2.5665
H 1.2106 4.8195 1.6162
O -1.7655 1.5828 3.4020
C -2.6144 -4.1187 -1.3981
C 0.7829 0.4663 -0.4366

Rotational constants (GHz): 0.614, 0.116, 0.102

CC(C)(C)COc1cn(C(=O)O)cc1/C(O)=N\OC(F)F, C12H16F2N2O5

37
CC(C)(C)COc1cn(C(=O)O)cc1/C(O)=N\OC(F)F
O 2.4781 3.9296 -0.8704
H -4.6927 0.9380 2.3448
C 1.2647 -1.8855 -0.9016
O 4.0141 2.5057 -1.7085
O 3.3251 -2.1010 -1.6995
H 4.4785 3.3401 -1.8397
C -3.7817 1.3693 1.9309
C -1.6628 0.9487 0.7851
C 1.3935 -0.4314 -0.8062
H 0.3925 2.6698 -0.0347
C -2.5178 -0.7263 2.4270
H -3.9424 0.2605 -0.5703
C 2.4291 0.3820 -1.1959
H -1.9707 -0.2315 3.2308
O 0.0899 -2.4348 -0.5388
H -0.4925 -1.7408 -0.2013
F 5.2690 -2.5293 -2.5458
N 2.1306 -2.7463 -1.2989
H -4.0697 2.0988 1.1727
F 4.7936 -3.3987 -0.6229
H -3.0570 -1.2299 -0.2343
H -1.1283 1.4775 1.5802
H -3.4130 -1.1771 2.8554
C 2.8416 2.8194 -1.1435
C 0.8207 1.7309 -0.3270
H -4.5687 -0.8955 0.6075
H 3.8953 -3.9722 -2.2996
C -2.9046 0.2694 1.3364
C 0.3829 0.4443 -0.2591
N 2.0839 1.6812 -0.9088
C -3.6587 -0.4412 0.2155
O -0.7860 -0.0321 0.2290
C 4.2800 -3.0743 -1.8257
H -3.2641 1.8953 2.7342
H -1.8927 -1.5269 2.0342
H 3.3693 0.1507 -1.6516
H -1.9288 1.6636 0.0004

Rotational constants (GHz): 0.379, 0.169, 0.123

CC(C)(C)COc1cnc2cc(CCc3ccccc3)ccc2c1, C22H25NO

49
CC(C)(C)COc1cnc2cc(CCc3ccccc3)ccc2c1
H 1.5013 -3.4482 -3.5058
C 1.5328 2.8128 4.9551
H 0.4264 -3.7985 -1.3909
H -0.5476 -1.7177 -4.9597
H 1.1562 1.8436 5.2863
H -3.5995 -5.2566 -1.2581
H -0.2744 1.7232 3.1949
H -1.4936 -4.6588 -0.1005
H -1.8696 -1.2286 -2.9362
H 1.7583 3.4082 5.8403
H -2.0440 0.0547 -0.8479
C -2.8468 -4.7395 -3.2031
H -1.8353 -4.1526 -5.0008
H 0.3161 5.4123 3.0244
C -0.9814 -0.8009 -2.4892
C 2.4037 1.4635 0.2869
H -0.5922 4.3604 5.7548
C 0.1550 2.6800 2.8774
C -0.5687 -3.9179 -3.2844
H 1.1951 -1.4817 -4.9822
H -0.5790 3.1997 2.2518
C -0.4890 -4.0694 -1.9012
C -2.7563 -4.8830 -1.8217
C 0.0709 0.4662 -0.7176
C -1.0811 -0.0881 -1.3215
H -1.1892 2.7857 5.2316
N 2.4833 0.7841 -0.8253
C 1.3234 0.2748 -1.3444
H 3.3209 1.8653 0.7022
C 0.0201 1.2084 0.4899
H 2.3729 -0.5889 -2.9967
H -1.5483 4.2322 4.2783
O 1.3338 2.4383 2.1233
C -0.7857 3.7372 4.8819
C 1.3969 -0.4640 -2.5450
C -1.7600 -4.2611 -3.9254
C 0.5726 -3.3295 -4.0660
H -0.9306 1.3603 0.9796
H 1.9556 4.7542 3.0420
C 1.0501 4.8809 3.6325
H 0.6888 -3.8652 -5.0101
H 1.2865 5.5029 4.4962
C 0.3640 -1.8343 -4.3701
C 1.1916 1.7081 0.9914
C 0.5022 3.5315 4.0888
C -1.5731 -4.5490 -1.1731
H 2.4580 2.6502 4.4055
H -3.7610 -5.0037 -3.7163
C 0.2697 -1.0015 -3.1218

Rotational constants (GHz): 0.535, 0.091, 0.083